Bond strengths, computed (isolated molecules, 298.15 K, from a machine-learned potential, ±0.5 kcal/mol)

CC(C)COC(=O)c1cccc(C(N)=O)c1:

bond	radicals formed	bond dissociation enthalpy (kcal/mol)
C-C	isopropyl radical (C[CH]C) + [CH2]OC(=O)c1cccc(C(N)=O)c1	88.9
C-C	methyl radical ([CH3]) + C[CH]COC(=O)c1cccc(C(N)=O)c1	89.2
C-O	[CH2]C(C)C + NC(=O)c1cccc(C([O])=O)c1	91.1
C-H	C[C](C)COC(=O)c1cccc(C(N)=O)c1 + hydrogen atom ([H])	97.5
C-H	CC(C)[CH]OC(=O)c1cccc(C(N)=O)c1 + hydrogen atom ([H])	98.3
C-N	CC(C)COC(=O)c1cccc([C]=O)c1 + amino radical ([NH2])	98.7
C-C	CC(C)COC(=O)c1c[c]ccc1 + N[C]=O	100.9
C-O	CC(C)C[O] + NC(=O)c1cccc([C]=O)c1	101.0
C-H	[CH2]C(C)COC(=O)c1cccc(C(N)=O)c1 + hydrogen atom ([H])	102.0
C-C	CC(C)CO[C]=O + NC(=O)c1c[c]ccc1	107.9
N-H	CC(C)COC(=O)c1cccc(C([NH])=O)c1 + hydrogen atom ([H])	111.2
C-H	CC(C)COC(=O)c1cc[c]c(C(N)=O)c1 + hydrogen atom ([H])	111.6
C-H	CC(C)COC(=O)c1[c]c(C(N)=O)ccc1 + hydrogen atom ([H])	111.9
C-H	CC(C)COC(=O)c1c[c]cc(C(N)=O)c1 + hydrogen atom ([H])	113.1
C-H	CC(C)COC(=O)c1[c]ccc(C(N)=O)c1 + hydrogen atom ([H])	113.8

C[Si](C)(C)CC(=O)S:

bond	radicals formed	bond dissociation enthalpy (kcal/mol)
C-S	C[Si](C)(C)C[C]=O + sulfanyl radical ([SH])	74.4
C-C	[CH2][Si](C)(C)C + O=[C]S	82.8
S-H	C[Si](C)(C)CC(=O)[S] + hydrogen atom ([H])	88.3
C-Si	C[Si](C)C + [CH2]C(=O)S	89.7
C-Si	methyl radical ([CH3]) + C[Si](C)CC(=O)S	93.8
C-H	C[Si](C)(C)[CH]C(=O)S + hydrogen atom ([H])	95.5
C-H	[CH2][Si](C)(C)CC(=O)S + hydrogen atom ([H])	101.5